Computed conformers (gas phase, atoms numbered as in the SMILES, hydrogens last, from a machine-learned potential, ±0.004 eV)

CN(C[C@H]([C@H]1N[C@@H]1C(=O)Cl)S(C)(=O)=O)C(F)F

conformer: shape, energy above the lowest (eV)
1: C1-N2-C3-C4 -81°; N2-C3-C4-C5 -75°; C3-C4-C5-N6 -26°; N6-C7-C8-O9 -11°; C3-C4-S11-C12 59°, 0.000
2: C1-N2-C3-C4 -136°; N2-C3-C4-C5 -175°; C3-C4-C5-N6 84°; N6-C7-C8-O9 -17°; C3-C4-S11-C12 -83°, 0.018
3: C1-N2-C3-C4 -71°; N2-C3-C4-C5 -48°; C3-C4-C5-N6 98°; N6-C7-C8-O9 -16°; C3-C4-S11-C12 -57°, 0.024
4: C1-N2-C3-C4 -50°; N2-C3-C4-C5 -61°; C3-C4-C5-N6 99°; N6-C7-C8-O9 -13°; C3-C4-S11-C12 75°, 0.050
5: C1-N2-C3-C4 104°; N2-C3-C4-C5 -62°; C3-C4-C5-N6 83°; N6-C7-C8-O9 145°; C3-C4-S11-C12 72°, 0.173

CN(C[C@H]([C@@H]1N[C@H]1C(=O)Cl)S(C)(=O)=O)C(F)F

1: C1-N2-C3-C4 -92°; N2-C3-C4-C5 -68°; C3-C4-C5-N6 -88°; N6-C7-C8-O9 12°; C3-C4-S11-C12 57°, 0.000
2: C1-N2-C3-C4 -131°; N2-C3-C4-C5 179°; C3-C4-C5-N6 16°; N6-C7-C8-O9 -152°; C3-C4-S11-C12 -85°, 0.028
3: C1-N2-C3-C4 -68°; N2-C3-C4-C5 -105°; C3-C4-C5-N6 25°; N6-C7-C8-O9 11°; C3-C4-S11-C12 63°, 0.057
4: C1-N2-C3-C4 -104°; N2-C3-C4-C5 61°; C3-C4-C5-N6 147°; N6-C7-C8-O9 13°; C3-C4-S11-C12 86°, 0.072
5: C1-N2-C3-C4 83°; N2-C3-C4-C5 -150°; C3-C4-C5-N6 36°; N6-C7-C8-O9 14°; C3-C4-S11-C12 -63°, 0.126

CN(C[C@H]([C@@H]1N[C@@H]1C(=O)Cl)S(C)(=O)=O)C(F)F

1: C1-N2-C3-C4 -84°; N2-C3-C4-C5 -74°; C3-C4-C5-N6 156°; N6-C7-C8-O9 -18°; C3-C4-S11-C12 -179°, 0.000
2: C1-N2-C3-C4 104°; N2-C3-C4-C5 51°; C3-C4-C5-N6 159°; N6-C7-C8-O9 -19°; C3-C4-S11-C12 -155°, 0.012
3: C1-N2-C3-C4 118°; N2-C3-C4-C5 -62°; C3-C4-C5-N6 159°; N6-C7-C8-O9 -17°; C3-C4-S11-C12 -158°, 0.023
4: C1-N2-C3-C4 -107°; N2-C3-C4-C5 56°; C3-C4-C5-N6 168°; N6-C7-C8-O9 -8°; C3-C4-S11-C12 88°, 0.038
5: C1-N2-C3-C4 148°; N2-C3-C4-C5 -72°; C3-C4-C5-N6 151°; N6-C7-C8-O9 -20°; C3-C4-S11-C12 -77°, 0.156

O/N=C(/Cc1ccc(C(F)(F)F)cc1)B(O)O

1: H18-O1-N2-C3 180°; N2-C3-C4-C5 -104°; C3-C4-C5-C6 -108°; C7-C8-C9-F10 22°; N2-C3-B15-O16 6°; hydrogen bond O16-H···O1 1.90 Å, 0.000
2: H18-O1-N2-C3 5°; N2-C3-C4-C5 -117°; C3-C4-C5-C6 -123°; C7-C8-C9-F10 -135°; N2-C3-B15-O16 165°; hydrogen bond O1-H···O17 1.83 Å, 0.242
3: H18-O1-N2-C3 -5°; N2-C3-C4-C5 117°; C3-C4-C5-C6 -53°; C7-C8-C9-F10 -122°; N2-C3-B15-O16 16°; hydrogen bond O1-H···O16 1.83 Å, 0.245
4: H18-O1-N2-C3 -2°; N2-C3-C4-C5 -105°; C3-C4-C5-C6 -112°; C7-C8-C9-F10 -89°; N2-C3-B15-O16 -173°; hydrogen bond O1-H···O17 1.84 Å, 0.396

O/N=C(\Cc1ccc(C(F)(F)F)cc1)B(O)O

1: H18-O1-N2-C3 -178°; N2-C3-C4-C5 -91°; C3-C4-C5-C6 -86°; C7-C8-C9-F10 -157°; N2-C3-B15-O16 -179°, 0.000
2: H18-O1-N2-C3 -178°; N2-C3-C4-C5 -88°; C3-C4-C5-C6 -82°; C7-C8-C9-F10 156°; N2-C3-B15-O16 -179°, 0.000
3: H18-O1-N2-C3 178°; N2-C3-C4-C5 90°; C3-C4-C5-C6 -92°; C7-C8-C9-F10 62°; N2-C3-B15-O16 -1°, 0.000
4: H18-O1-N2-C3 177°; N2-C3-C4-C5 99°; C3-C4-C5-C6 111°; C7-C8-C9-F10 -24°; N2-C3-B15-O16 -5°, 0.304

CCNc1ncc(S)n1C#Cc1nnno1

1: C1-C2-N3-C4 -73°; C2-N3-C4-N5 -13°; C6-C7-S8-H24 -106°, 0.000
2: C1-C2-N3-C4 -172°; C2-N3-C4-N5 13°; C6-C7-S8-H24 -104°, 0.015
3: C1-C2-N3-C4 -176°; C2-N3-C4-N5 13°; C6-C7-S8-H24 -106°, 0.033
4: C1-C2-N3-C4 -73°; C2-N3-C4-N5 -15°; C6-C7-S8-H24 -1°, 0.173
5: C1-C2-N3-C4 -73°; C2-N3-C4-N5 -15°; C6-C7-S8-H24 -4°, 0.247